Calculated conformers (gas phase, atoms numbered as in the SMILES, hydrogens last, ±0.4 kJ/mol):

**ClC/C=C/C=C/c1ccccc1**

conformer	shape	ΔE (kJ/mol)
1	Cl1-C2-C3-C4 117°; C3-C4-C5-C6 180°; C5-C6-C7-C8 -5°	0.00
2	Cl1-C2-C3-C4 0°; C3-C4-C5-C6 180°; C5-C6-C7-C8 -5°	3.50
3	Cl1-C2-C3-C4 -116°; C3-C4-C5-C6 -31°; C5-C6-C7-C8 -12°	13.01
4	Cl1-C2-C3-C4 0°; C3-C4-C5-C6 -33°; C5-C6-C7-C8 167°	16.74

**ClC/C=C\C=C\c1ccccc1**

conformer	shape	ΔE (kJ/mol)
1	Cl1-C2-C3-C4 -110°; C3-C4-C5-C6 -179°; C5-C6-C7-C8 7°	0.00
2	Cl1-C2-C3-C4 -101°; C3-C4-C5-C6 39°; C5-C6-C7-C8 -168°	8.64
3	Cl1-C2-C3-C4 -133°; C3-C4-C5-C6 -41°; C5-C6-C7-C8 167°	12.07